A relaxed molecule: computed positions (nm); atoms in no particular order

Positions:
H1 0.3444 -0.0391 0.0889
C2 0.1479 -0.1869 0.1771
C3 0.0662 -0.3244 -0.0139
H4 0.1194 -0.0718 -0.0803
H5 0.0156 -0.4210 -0.0100
C6 -0.1844 0.0565 0.0034
C7 -0.0349 -0.2123 -0.0352
N8 -0.3128 0.3551 -0.1729
C9 0.0311 -0.0757 -0.0160
H10 -0.0691 0.3052 -0.2667
H11 0.1987 -0.3883 0.1529
H12 -0.0063 -0.0418 0.1931
H13 0.1219 0.1491 0.1146
H14 0.0772 0.1190 -0.1993
N15 0.2930 0.0439 0.0619
H16 -0.1168 -0.2236 0.0363
H17 0.2037 -0.1793 0.2700
C18 -0.2269 0.2529 -0.1309
H19 -0.3642 0.1730 0.0135
H20 0.1347 -0.3295 -0.0990
H21 0.1972 0.0687 0.2525
H22 -0.0785 -0.2186 -0.1350
C23 -0.1018 0.2358 -0.1904
H24 -0.2187 -0.0125 0.0795
C25 -0.0592 0.0382 -0.0556
H26 -0.3788 0.3841 -0.1025
C27 -0.2671 0.1617 -0.0332
C28 0.1741 0.0585 0.1457
C29 0.0805 -0.0612 0.1287
H30 -0.2653 0.4347 -0.2122
H31 0.3550 0.1226 0.0749
C32 0.1444 -0.3036 0.1125
C33 -0.0198 0.1301 -0.1527

Bonds of each atom but hydrogen, with their lengths:
C2: H17 0.1086, C29 0.1506, C32 0.1334
C3: H5 0.1091, C7 0.1525, H20 0.1094, C32 0.1501
C6: H24 0.1083, C25 0.1396, C27 0.1387
C7: C3 0.1525, C9 0.1529, H16 0.1093, H22 0.1091
N8: C18 0.1400, H26 0.1008, H30 0.1007
C9: H4 0.1093, C7 0.1529, C25 0.1507, C29 0.1536
N15: H1 0.1013, C28 0.1462, H31 0.1010
C18: N8 0.1400, C23 0.1396, C27 0.1396
C23: H10 0.1082, C18 0.1396, C33 0.1390
C25: C6 0.1396, C9 0.1507, C33 0.1394
C27: C6 0.1387, C18 0.1396, H19 0.1083
C28: H13 0.1091, N15 0.1462, H21 0.1097, C29 0.1529
C29: C2 0.1506, C9 0.1536, H12 0.1098, C28 0.1529
C32: C2 0.1334, C3 0.1501, H11 0.1084
C33: H14 0.1082, C23 0.1390, C25 0.1394

Double bond: C2=C32
Aromatic bonds: C6:C25, C6:C27, C18:C23, C18:C27, C23:C33, C25:C33

SMILES: NC[C@@H]1C=CCC[C@H]1c1ccc(N)cc1

Atoms in the order of the SMILES: N15, C28, C29, C2, C32, C3, C7, C9, C25, C6, C27, C18, N8, C23, C33